One bond to hydrogen stretched or pressed: calculated positions (Å) and forces (kcal/mol/Å, ±0.2); atoms in the order of the SMILES, hydrogens last

molecule           bond    relaxed length (Å)  length (Å)  force on H, away from its neighbour (kcal/mol/Å)  energy above the relaxed shape (kcal/mol)
CC(=O)SCOc1ccccc1  C9–H19  1.081               0.951       155.1                                             8.9

CC(=O)SCOc1ccccc1

C1: at (-2.675, -1.644, 2.003); force (-0.5, -0.1, -0.3)
C2: at (-2.379, -0.592, 0.969); force (0.2, 0.6, 0.2)
O3: at (-2.422, 0.592, 1.197); force (0.0, -0.6, -0.2)
S4: at (-1.940, -1.287, -0.609); force (-0.2, -0.1, 0.3)
C5: at (-1.546, 0.210, -1.561); force (-0.4, 0.4, 0.0)
O6: at (-0.241, 0.195, -2.068); force (-0.1, -0.2, -0.5)
C7: at (0.807, 0.399, -1.206); force (-0.5, 0.2, 0.4)
C8: at (0.677, 0.882, 0.090); force (0.9, -0.9, -1.8)
C9: at (1.826, 1.075, 0.857); force (14.1, -52.4, -140.5)
C10: at (3.083, 0.794, 0.344); force (-0.8, -0.8, -2.3)
C11: at (3.196, 0.311, -0.958); force (0.8, 0.1, 0.0)
C12: at (2.065, 0.111, -1.732); force (0.5, -0.3, -0.1)
H13: at (-1.794, -1.752, 2.635); force (0.1, 0.0, 0.1)
H14: at (-2.900, -2.606, 1.549); force (0.1, 0.1, 0.1)
H15: at (-3.506, -1.310, 2.619); force (0.2, -0.1, 0.0)
H16: at (-2.193, 0.224, -2.430); force (0.1, 0.0, 0.0)
H17: at (-1.761, 1.062, -0.915); force (0.1, -0.2, -0.1)
H18: at (-0.290, 1.112, 0.514); force (0.4, 0.0, 0.0)
H19: at (1.735, 1.407, 1.744); force (-14.7, 54.1, 144.6)
H20: at (3.966, 0.949, 0.948); force (-0.1, 0.0, 0.1)
H21: at (4.169, 0.087, -1.371); force (0.0, -0.1, -0.1)
H22: at (2.132, -0.266, -2.742); force (-0.1, 0.1, 0.2)